## Computed enthalpies of isomers (gas phase, 298.15 K, machine-learned potential, ±2 kJ/mol)

### C9H14O2

isomer	relative enthalpy (kJ/mol)
C#CCC[C@H](O)[C@@H](O)CC=C	87.9
C#CCC[C@H](O)[C@H](O)C1CC1	114.2
CCC(=O)/C=C/[C@H](O)C1CC1	0.0
C#CC[C@H](O)[C@H](O)CC(=C)C	72.6
C#CC[C@H](O)[C@H](O)CC1CC1	114.2

### C15H18O2

isomer	relative enthalpy (kJ/mol)
C=C/C=C(/C(=O)C(C)C)c1ccc(OC)cc1	152.4
C=C(CO/C=C\CC(C)=O)c1ccc(C)cc1	155.5
COc1ccc(/C=C/C(=O)CC2CCC2)cc1	185.2
COc1ccc([C@H]2CC[C@@H](C3CC3)C2=O)cc1	152.0
C=C[C@H](OC(=O)CC1CC1)c1ccc(C)cc1	133.9
C=C[C@H](OC/C=C/C(C)=O)c1ccc(C)cc1	173.8
CC(=O)C[C@H]1CC[C@H](Cc2ccccc2)C1=O	0.0
C=C/C=C/CO[C@H](C=C)c1ccc(OC)cc1	276.9
O=C(/C=C/Cc1ccccc1)OCC1CCC1	125.6
C=C[C@H](Cc1ccccc1)O/C=C\CC(C)=O	166.7
C=CC[C@H]1CC[C@H](c2ccc(OC)cc2)C1=O	122.2
C=C[C@H](OC(=O)CCc1ccccc1)C1CC1	134.2

### C8H13NO3

isomer	relative enthalpy (kJ/mol)
CC(=O)COC(=O)NCC1CC1	54.6
C#CCCOC(=O)OCN(C)C	197.3
CC#CCOC(=O)OCN(C)C	193.9
CC(=O)CNC(=O)OCC1CC1	45.3
CC(C)COC(=O)OCCC#N	0.0